Reaction enthalpies from bond strengths (computed, isolated molecules, 298.15 K, bond dissociation enthalpies in kJ/mol, ±1.8 kJ/mol)

OCC=CC[SiH3] + [H][H] -> C=CCO + C[SiH3]: ΔH -39 kJ/mol
  broken: C-C in OCC=CC[SiH3] 416, H-H in [H][H] 435
  formed: C-H in C=CCO 465, C-H in C[SiH3] 425